Calculated reaction energies (isolated molecules, 298.15 K, from a machine-learned potential, ±0.03 eV)

reaction: type; reaction enthalpy (eV)
- O=CCCF + CN → CN=CCCF + O: imine formation with methylamine; -0.203
- O=CCCF + C#N → N#CC(O)CCF: addition of hydrogen cyanide to the carbonyl group; -0.617
- Fc1ccc(CBC2CC2)cc1 + ClCl → Fc1ccc(CBC2CC2)c(Cl)c1 + Cl: chlorination of the aromatic ring; -1.333
- Fc1ccc(CBC2CC2)cc1 + [H][H] → CC(C)BCc1ccc(F)cc1: opening of the three-membered ring with hydrogen; -1.341
- CC(C)COc1cccc(C(=O)O)c1 + ClCl → CC(CCl)COc1cccc(C(=O)O)c1 + Cl: chlorination of a saturated carbon; -1.248
- CC(C)COc1cccc(C(=O)O)c1 + ClCl → CC(C)COc1ccc(Cl)c(C(=O)O)c1 + Cl: chlorination of the aromatic ring; -1.010
- CC(=O)OC(O)C(=O)OCC(=O)O + ClCl → O=C(O)COC(=O)C(O)OC(=O)CCl + Cl: chlorination of a saturated carbon; -0.929
- CC(=O)OC(O)C(=O)OCC(=O)O + C → CC(=O)OC(C)O + O=COCC(=O)O: exchange of groups with methane; 0.030
- Cc1nn[nH]c1CO + ClCl → Cc1nn[nH]c1C(O)Cl + Cl: chlorination of a saturated carbon; -1.376
- C#Cc1cc(C#N)ccn1 + ClCl → C#Cc1nccc(C#N)c1Cl + Cl: chlorination of the aromatic ring; -1.117
- C#Cc1cc(C#N)ccn1 + O → C#Cc1cc(C(N)=O)ccn1: addition of water to the C≡N bond; -0.829